**Calculated isomers (gas phase, 298.15 K)**

C10H13NO (±0.9 kJ/mol):

isomer               enthalpy above the lowest of these (kJ/mol)
NC/C=C(\O)Cc1ccccc1  0
NC/C=C(/O)Cc1ccccc1  25

C3H8N2O4 (±1.7 kJ/mol):

isomer                      enthalpy above the lowest of these (kJ/mol)
NCCC(O)(O)[N+](=O)[O-]      0
N[C@@](O)(CO)C[N+](=O)[O-]  28
CO[C@@](O)(CN)[N+](=O)[O-]  57
COC[C@@](N)(O)[N+](=O)[O-]  65
NC[C@@H](O)CO[N+](=O)[O-]   172

C8H13NO2 (±2 kJ/mol):

isomer                           enthalpy above the lowest of these (kJ/mol)
NC(=O)[C@@H]1CC[C@H]2OC[C@H]2C1  0
CC(=O)C[C@@H]1C[C@@H]1NC(C)=O    1
C=CC[C@@H](NC(=C)C)C(=O)O        18
C=C[C@@H]1CN(C(C)=O)CCO1         34

C12H13NO2 (±3 kJ/mol):

isomer                           enthalpy above the lowest of these (kJ/mol)
C=C[C@@H](NC(=O)c1ccccc1)C(C)=O  0
C=C(C)C(=O)CC(=O)c1ccc(N)cc1     8
C=CCC(=O)CC(=O)c1ccc(N)cc1       28
Nc1ccc(C(=O)CC(=O)C2CC2)cc1      39
C=C/C=C(/C(=O)OC)c1ccc(N)cc1     41
C=C/C=C(/C(=O)CO)c1ccc(N)cc1     71
O=C(CC(=O)C1CCC1)c1ccncc1        87
C=C/C=C(\OC)C(=O)c1ccc(N)cc1     114

C13H19N3O7S (±1.4 kJ/mol):

isomer                                                enthalpy above the lowest of these (kJ/mol)
CS(=O)(=O)[C@@H](NC(=O)N1CCC[C@H]1OCCO)c1nc(C=O)co1   0
CS(=O)(=O)[C@@H](NC(=O)N1CCC[C@@H]1OCCO)c1nc(C=O)co1  3

C6H10O2S (±1.7 kJ/mol):

isomer                      enthalpy above the lowest of these (kJ/mol)
CC[C@@H]1C[C@@H](S)C(=O)O1  0
CSC[C@@H](C=O)[C@H]1CO1     203

C7H11NO (±0.8 kJ/mol):

isomer                    enthalpy above the lowest of these (kJ/mol)
CC#C[C@@H](N)C[C@H]1CO1   0
CC#C[C@@H](N)C[C@@H]1CO1  0

C12H19FN2O2 (±3 kJ/mol):

isomer                                                enthalpy above the lowest of these (kJ/mol)
O=CC1(/C=N/[C@@]2(F)CCC[C@@H](CCO)N2)CC1              0
F[C@@H]1CC[C@@H](/N=C/[C@@H]2CO[C@@H]3COCN[C@H]23)C1  17
CO[C@@H]1C[C@@H](C)C[C@@H](Nc2c(N)coc2F)C1            22